Proton affinities (calculated, gas phase, 298.15 K, from a machine-learned potential, ±0.5 kcal/mol):

**CN(C)c1ccncc1Br**

| ion formed | atom | proton affinity (kcal/mol) |
| --- | --- | --- |
| CN(C)c1cc[nH+]cc1Br | N | 232.3 |
| C[NH+](C)c1ccncc1Br | N | 218.6 |

**O=CN1CC(Cl)CC1=O**

| ion formed | atom | proton affinity (kcal/mol) |
| --- | --- | --- |
| O=C1CC(Cl)CN1C=[OH+] | O | 200.3 |
| O=CN1CC(Cl)CC1=[OH+] | O | 200.3 |

**CCC1CCC1C=O**

| ion formed | atom | proton affinity (kcal/mol) |
| --- | --- | --- |
| CCC1CCC1C=[OH+] | O | 195.3 |

**Nc1ncc(S)cn1**

| ion formed | atom | proton affinity (kcal/mol) |
| --- | --- | --- |
| Nc1ncc(S)c[nH+]1 | N | 216.5 |
| [NH3+]c1ncc(S)cn1 | N | 203.3 |
| Nc1ncc([SH2+])cn1 | S | 186.7 |

**O=C1CCC(F)CC1Cc1ccccc1**

| ion formed | atom | proton affinity (kcal/mol) |
| --- | --- | --- |
| [OH+]=C1CCC(F)CC1Cc1ccccc1 | O | 207.1 |

**C#CN(C(=O)O)C(F)F**

| ion formed | atom | proton affinity (kcal/mol) |
| --- | --- | --- |
| C#CN(C(O)=[OH+])C(F)F | O | 187.3 |
| C#CN(C(=O)[OH2+])C(F)F | O | 159.4 |

**COC(=O)C1CCC(S)C1**

| ion formed | atom | proton affinity (kcal/mol) |
| --- | --- | --- |
| COC(=[OH+])C1CCC(S)C1 | O | 212.1 |

**Oc1ccncc1S**

| ion formed | atom | proton affinity (kcal/mol) |
| --- | --- | --- |
| Oc1cc[nH+]cc1S | N | 224.1 |
| Oc1ccncc1[SH2+] | S | 184.7 |
| [OH2+]c1ccncc1S | O | 172.0 |